## Conformers of NC(=O)CC(=O)C[C@@H](O)[C@H]1CO1, calculated (gas phase, atoms numbered as in the SMILES, hydrogens last, ±0.1 kcal/mol)

conformer: shape | relative energy (kcal/mol)
1: H13-N1-C2-O3 16°; N1-C2-C4-C5 101°; C2-C4-C5-O6 -114°; C4-C5-C7-C8 -128°; C5-C7-C8-O9 -59°; hydrogen bond O9-H···O6 1.97 Å | 0.00
2: H13-N1-C2-O3 -167°; N1-C2-C4-C5 -39°; C2-C4-C5-O6 37°; C4-C5-C7-C8 -173°; C5-C7-C8-O9 165°; hydrogen bond N1-H···O6 2.01 Å; hydrogen bond O9-H···O12 2.17 Å | 0.49
3: H13-N1-C2-O3 -7°; N1-C2-C4-C5 -20°; C2-C4-C5-O6 9°; C4-C5-C7-C8 -106°; C5-C7-C8-O9 60°; hydrogen bond N1-H···O6 1.96 Å | 0.99
4: H13-N1-C2-O3 9°; N1-C2-C4-C5 37°; C2-C4-C5-O6 -32°; C4-C5-C7-C8 168°; C5-C7-C8-O9 170°; hydrogen bond N1-H···O6 2.00 Å | 1.06
5: H13-N1-C2-O3 165°; N1-C2-C4-C5 34°; C2-C4-C5-O6 -25°; C4-C5-C7-C8 49°; C5-C7-C8-O9 53°; hydrogen bond N1-H···O6 1.98 Å | 1.67